## Geometry and vibrations of CN(C)[C@H](N)c1ccc(OC(F)(F)F)s1, C8H11F3N2OS (computed, isolated molecules, Å, at the energy minimum)

26
CN(C)[C@H](N)c1ccc(OC(F)(F)F)s1 C8H11F3N2OS
C -1.199 1.744 -1.896
N -1.172 0.298 -2.013
C -2.153 -0.303 -1.120
C 0.178 -0.236 -1.867
N 0.148 -1.625 -2.292
C 0.759 -0.161 -0.478
C 1.455 0.877 0.079
C 1.810 0.655 1.438
C 1.361 -0.556 1.863
O 1.588 -1.129 3.101
C 0.692 -0.812 4.068
F 0.674 0.493 4.329
F 1.049 -1.456 5.161
F -0.547 -1.168 3.745
S 0.525 -1.444 0.651
H -0.493 2.186 -2.599
H -0.955 2.096 -0.884
H -2.198 2.098 -2.146
H -2.019 0.009 -0.075
H -2.084 -1.386 -1.174
H -3.146 0.003 -1.443
H 0.805 0.403 -2.500
H 1.082 -2.012 -2.313
H -0.244 -1.674 -3.223
H 1.715 1.767 -0.473
H 2.369 1.334 2.061

Frequencies (harmonic, cm-1): 16, 43, 51, 69, 103, 120, 163, 201, 265, 273, 286, 298, 328, 334, 342, 386, 418, 465, 474, 513, 556, 566, 596, 630, 662, 694, 713, 755, 783, 811, 829, 890, 908, 914, 1031, 1050, 1070, 1104, 1126, 1151, 1193, 1211, 1224, 1226, 1244, 1252, 1282, 1305, 1323, 1345, 1393, 1412, 1439, 1468, 1491, 1507, 1511, 1520, 1526, 1600, 1635, 2961, 2973, 2983, 3073, 3087, 3120, 3147, 3210, 3238, 3507, 3602
Zero-point energy: 514.4 kJ/mol
Entropy at 298.15 K (vibrations below 60 cm^-1 counted as 60): 512.3 J/(mol K)
Rotational constants (GHz): 1.168, 0.275, 0.274